## Calculated enthalpies of homolysis of COC(CC1CCC1)(OC)P(C)C (isolated molecules, 298.15 K, some bonds left out, from a machine-learned potential, ±0.02 eV)

bond: radicals formed | enthalpy of homolysis (eV)
- C-O: C[O] + CO[C](CC1CCC1)P(C)C | 3.580
- C-C: CO[C](OC)P(C)C + [CH2]C1CCC1 | 3.486
- C-C: [CH2]C(OC)(OC)P(C)C + [CH]1CCC1 | 3.821
- C-P: CO[C](CC1CCC1)OC + C[P]C | 2.789
- C-P: COC(CC1CCC1)(OC)[P]C + [CH3] | 3.159
- C-H: [CH2]OC(CC1CCC1)(OC)P(C)C + [H] | 4.172
- C-H: COC([CH]C1CCC1)(OC)P(C)C + [H] | 4.196
- C-H: COC(C[C]1CCC1)(OC)P(C)C + [H] | 4.198
- C-H: COC(CC1[CH]CC1)(OC)P(C)C + [H] | 4.358
- C-H: COC(CC1C[CH]C1)(OC)P(C)C + [H] | 4.348
- C-H: [CH2]P(C)C(CC1CCC1)(OC)OC + [H] | 4.185